Conformers (computed, gas phase, atoms numbered as in the SMILES, hydrogens last, ±0.4 kJ/mol)

NC[C@@]12CCCC[C@@H]1CC[C@@H]2/C=N/O

conformer,shape,ΔE (kJ/mol)
1,H15-N1-C2-C3 -169°; N1-C2-C3-C4 55°; C10-C11-C12-N13 122°; C12-N13-O14-H34 178°; C2 on C3 axial; C11 on C3 equatorial; C9 on C8 axial,0.00
2,H15-N1-C2-C3 -64°; N1-C2-C3-C4 57°; C10-C11-C12-N13 122°; C12-N13-O14-H34 179°; C2 on C3 axial; C11 on C3 equatorial; C9 on C8 axial,2.30
3,H15-N1-C2-C3 171°; N1-C2-C3-C4 57°; C10-C11-C12-N13 -7°; C12-N13-O14-H34 -179°; C2 on C3 axial; C11 on C3 equatorial; C9 on C8 axial,5.29
4,H15-N1-C2-C3 79°; N1-C2-C3-C4 -178°; C10-C11-C12-N13 -3°; C12-N13-O14-H34 -179°; C2 on C3 axial; C11 on C3 equatorial; C9 on C8 axial,5.69
5,H15-N1-C2-C3 -84°; N1-C2-C3-C4 52°; C10-C11-C12-N13 108°; C12-N13-O14-H34 -179°; C2 on C3 axial; C11 on C3 equatorial; C9 on C8 axial,9.11

NC[C@@]12CCCC[C@@H]1CC[C@H]2/C=N/O

conformer,shape,ΔE (kJ/mol)
1,H15-N1-C2-C3 -169°; N1-C2-C3-C4 -70°; C10-C11-C12-N13 -132°; C12-N13-O14-H34 -179°; C2 on C3 equatorial; C11 on C3 axial; C9 on C8 equatorial,0.00
2,H15-N1-C2-C3 -167°; N1-C2-C3-C4 -69°; C10-C11-C12-N13 0°; C12-N13-O14-H34 179°; C2 on C3 equatorial; C11 on C3 axial; C9 on C8 equatorial,2.89
3,H15-N1-C2-C3 -172°; N1-C2-C3-C4 177°; C10-C11-C12-N13 -132°; C12-N13-O14-H34 -179°,10.75
4,H15-N1-C2-C3 -89°; N1-C2-C3-C4 50°; C10-C11-C12-N13 11°; C12-N13-O14-H34 178°,11.93
5,H15-N1-C2-C3 -72°; N1-C2-C3-C4 60°; C10-C11-C12-N13 3°; C12-N13-O14-H34 179°,13.52